Deprotonation enthalpies of CC(C)CC=CCN (computed, gas phase, 298.15 K, ±1.9 kJ/mol)

ion formed: atom, deprotonation enthalpy (kJ/mol)
CC(C)CC=CC[NH-]: N, 1649